## Bonds broken and formed (computed, gas phase, 298.15 K, bond dissociation enthalpies in kJ/mol, ±2 kJ/mol)

NC(=O)c1cocn1 + hydrogen bromide (Br) -> Brc1cocn1 + formamide (NC=O); broken C-C in NC(=O)c1cocn1 461.2, Br-H in hydrogen bromide (Br) 364.7; formed C-Br in Brc1cocn1 356.1, C-H in formamide (NC=O) 392.6; ΔH 825.9 - 748.7 = 77.2 kJ/mol

CC(C)(N)CC#N + chloromethane (CCl) -> methane (C) + CC(C)(N)C(Cl)C#N; broken H-C in CC(C)(N)CC#N 393.1, C-Cl in chloromethane (CCl) 349.7; formed H-C in methane (C) 438.0, C-Cl in CC(C)(N)C(Cl)C#N 304.8; ΔH 742.8 - 742.8 = 0.0 kJ/mol